Reaction enthalpies from bond strengths, computed (gas phase, 298.15 K, bond dissociation enthalpies in kJ/mol, machine-learned potential, ±2 kJ/mol)

CS(=O)(=O)CC(=O)NCC(=O)O + C (methane) → CNCC(=O)O + CS(=O)(=O)CC=O; broken N-C in CS(=O)(=O)CC(=O)NCC(=O)O 421.8, C-H in C (methane) 438.0; formed N-C in CNCC(=O)O 342.4, C-H in CS(=O)(=O)CC=O 380.8; ΔH 859.8 - 723.2 = 136.6 kJ/mol

CS(=O)(=O)CC(=O)NCC1CC1 + Cl (hydrogen chloride) → O=C(CS(=O)(=O)CCl)NCC1CC1 + [H][H] (hydrogen); broken C-H in CS(=O)(=O)CC(=O)NCC1CC1 439.6, Cl-H in Cl (hydrogen chloride) 431.1; formed C-Cl in O=C(CS(=O)(=O)CCl)NCC1CC1 340.1, H-H in [H][H] (hydrogen) 435.4; ΔH 870.7 - 775.5 = 95.2 kJ/mol

CS(=O)(=O)CC(=O)NCO + Cl (hydrogen chloride) → CS(=O)(=O)C(Cl)C(=O)NCO + [H][H] (hydrogen); broken C-H in CS(=O)(=O)CC(=O)NCO 420.9, Cl-H in Cl (hydrogen chloride) 431.1; formed C-Cl in CS(=O)(=O)C(Cl)C(=O)NCO 320.8, H-H in [H][H] (hydrogen) 435.4; ΔH 852.0 - 756.2 = 95.8 kJ/mol